# Computed conformers of CC(C)(C)[C@@](N)(O)CS(C)(=O)=O (isolated molecules, atoms numbered as in the SMILES, hydrogens last, machine-learned potential, ±0.004 eV)

| conformer | shape | energy above the lowest (eV) |
| --- | --- | --- |
| 1 | C1-C2-C5-N6 -57°; C2-C5-N6-H22 74°; C2-C5-O7-H24 169°; C2-C5-C8-S9 -179°; C5-C8-S9-C10 167°; hydrogen bond N6-H···O11 2.25 Å; hydrogen bond O7-H···O12 1.96 Å | 0.000 |
| 2 | C1-C2-C5-N6 -56°; C2-C5-N6-H22 -46°; C2-C5-O7-H24 167°; C2-C5-C8-S9 -174°; C5-C8-S9-C10 -79°; hydrogen bond O7-H···O12 1.86 Å | 0.008 |
| 3 | C1-C2-C5-N6 -175°; C2-C5-N6-H22 60°; C2-C5-O7-H24 -79°; C2-C5-C8-S9 -173°; C5-C8-S9-C10 79°; hydrogen bond N6-H···O11 2.06 Å | 0.041 |
| 4 | C1-C2-C5-N6 71°; C2-C5-N6-H22 58°; C2-C5-O7-H24 79°; C2-C5-C8-S9 -69°; C5-C8-S9-C10 -153°; hydrogen bond O7-H···O11 1.97 Å | 0.115 |